Calculated deprotonation enthalpies of C#CCC1CC=CC(=O)C1 (gas phase, 298.15 K, ±0.5 kcal/mol)

ion formed	atom	deprotonation enthalpy (kcal/mol)
C#CCC1[CH-]C(=O)C=CC1	C	363.6
[C-]#CCC1CC=CC(=O)C1	C	371.8